Conformers of NS(=O)(=O)/C(CS(=O)(=O)c1cnnc(O)c1)=N\O, calculated (gas phase, atoms numbered as in the SMILES, hydrogens last, ±0.1 kcal/mol):

| conformer | shape | energy above the lowest (kcal/mol) |
| --- | --- | --- |
| 1 | H19-N1-S2-O3 -171°; N1-S2-C5-C6 -136°; S2-C5-C6-S7 104°; C5-C6-S7-O8 -170°; C6-S7-C10-C11 82°; hydrogen bond N1-H···N12 2.29 Å; hydrogen bond N1-H···O18 2.28 Å | 0.00 |
| 2 | H19-N1-S2-O3 -179°; N1-S2-C5-C6 110°; S2-C5-C6-S7 -89°; C5-C6-S7-O8 39°; C6-S7-C10-C11 89°; hydrogen bond N1-H···O8 2.27 Å | 0.14 |
| 3 | H19-N1-S2-O3 46°; N1-S2-C5-C6 -111°; S2-C5-C6-S7 89°; C5-C6-S7-O8 -35°; C6-S7-C10-C11 84°; hydrogen bond N1-H···O8 2.28 Å | 0.43 |
| 4 | H19-N1-S2-O3 21°; N1-S2-C5-C6 12°; S2-C5-C6-S7 73°; C5-C6-S7-O8 -59°; C6-S7-C10-C11 88°; hydrogen bond N1-H···O8 2.18 Å | 1.87 |
| 5 | H19-N1-S2-O3 122°; N1-S2-C5-C6 -106°; S2-C5-C6-S7 85°; C5-C6-S7-O8 -47°; C6-S7-C10-C11 86° | 2.05 |